Calculated positions (Å) and forces (kJ/mol/Å, ±0.9), a distorted molecule. Atoms in the order of the SMILES, hydrogens last

Cc1cc(C2CCC2)no1

Energy above the relaxed shape: 141.1 kJ/mol

atom x y z Fx Fy Fz
C1 0.643 -1.335 3.469 41.4 -213.5 295.3
C2 0.521 -0.473 2.358 -165.5 -36.5 -608.6
C3 0.105 -0.751 0.977 151.6 396.0 317.7
C4 0.241 0.614 0.375 87.3 -235.3 337.5
C5 -0.019 1.058 -0.925 -214.1 -510.5 -330.7
C6 -1.429 0.655 -1.563 -168.7 135.6 111.8
C7 -0.775 0.364 -2.877 76.2 -2.1 -342.4
C8 0.564 0.191 -2.154 111.2 -89.2 130.5
N9 0.736 1.500 1.220 -93.3 -133.3 84.6
O10 0.799 0.793 2.478 109.5 154.6 9.6
H11 0.303 -2.364 3.239 25.0 61.6 -7.7
H12 0.029 -1.010 4.320 -1.0 10.1 -24.6
H13 1.668 -1.419 3.918 -65.6 21.3 -72.1
H14 -0.254 -1.652 0.575 -26.0 -77.9 -42.2
H15 0.181 2.019 -1.044 78.2 410.5 -58.5
H16 -1.874 -0.264 -1.115 52.2 65.7 -9.7
H17 -2.229 1.476 -1.530 101.4 -113.8 -6.3
H18 -0.681 1.266 -3.606 -41.4 -121.9 138.8
H19 -1.110 -0.507 -3.565 29.3 126.5 136.8
H20 1.495 0.644 -2.552 -57.0 -54.5 -11.9
H21 0.759 -0.921 -1.836 -30.9 206.4 -47.8